## Computed geometry and vibrations of FC[C@H]1CC[C@@H](F)CC1, C7H12F2 (gas phase, Å, at the energy minimum)

Harmonic vibrations (cm^-1): 82, 123, 176, 204, 241, 349, 382, 394, 436, 499, 529, 693, 786, 821, 845, 912, 946, 953, 982, 999, 1053, 1062, 1092, 1115, 1138, 1169, 1192, 1222, 1242, 1288, 1300, 1322, 1347, 1376, 1380, 1396, 1402, 1403, 1418, 1433, 1476, 1488, 1492, 1507, 1519, 3011, 3034, 3035, 3038, 3041, 3045, 3072, 3080, 3095, 3097, 3100, 3104
Zero-point energy: 484.1 kJ/mol
Entropy at 298.15 K (vibrations below 60 cm^-1 counted as 60): 378.5 J/(mol K)
Rotational constants (GHz): 3.172, 0.962, 0.859

21
FC[C@H]1CC[C@@H](F)CC1
F 1.809 -2.744 0.210
C 0.555 -2.269 0.577
C 0.251 -0.976 -0.139
C -1.167 -0.521 0.199
C -1.508 0.788 -0.506
C -0.493 1.868 -0.198
F -0.589 2.180 1.165
C 0.926 1.424 -0.483
C 1.256 0.113 0.222
H 0.566 -2.122 1.658
H -0.172 -3.043 0.327
H 0.311 -1.170 -1.216
H -1.891 -1.289 -0.078
H -1.248 -0.375 1.279
H -2.500 1.136 -0.218
H -1.517 0.636 -1.589
H -0.729 2.787 -0.736
H 1.614 2.213 -0.178
H 1.029 1.302 -1.565
H 2.264 -0.208 -0.035
H 1.231 0.270 1.303